# Calculated bond dissociation enthalpies (gas phase, 298.15 K, ±0.02 eV)

## CC(C)(CCO)c1cccc(F)n1

| bond | radicals formed | bond dissociation enthalpy (eV) |
| --- | --- | --- |
| C-F | CC(C)(CCO)c1ccc[c]n1 + fluorine atom ([F]) | 5.456 |
| C-H | CC(C)(CCO)c1cc[c]c(F)n1 + hydrogen atom ([H]) | 4.988 |
| C-H | CC(C)(CCO)c1[c]ccc(F)n1 + hydrogen atom ([H]) | 4.899 |
| C-H | CC(C)(CCO)c1c[c]cc(F)n1 + hydrogen atom ([H]) | 4.866 |
| O-H | CC(C)(CC[O])c1cccc(F)n1 + hydrogen atom ([H]) | 4.520 |
| C-H | [CH2]C(C)(CCO)c1cccc(F)n1 + hydrogen atom ([H]) | 4.409 |
| C-H | CC(C)([CH]CO)c1cccc(F)n1 + hydrogen atom ([H]) | 4.243 |
| C-C | C[C](C)CCO + Fc1ccc[c]n1 | 4.238 |
| C-O | [CH2]CC(C)(C)c1cccc(F)n1 + hydroxyl radical ([OH]) | 4.040 |
| C-H | CC(C)(C[CH]O)c1cccc(F)n1 + hydrogen atom ([H]) | 3.992 |
| C-C | [CH2]C(C)(C)c1cccc(F)n1 + [CH2]O | 3.750 |
| C-C | C[C](C)c1cccc(F)n1 + [CH2]CO | 3.235 |
| C-C | methyl radical ([CH3]) + C[C](CCO)c1cccc(F)n1 | 3.234 |

## C=CNC(O)C=C

| bond | radicals formed | bond dissociation enthalpy (eV) |
| --- | --- | --- |
| C-H | [CH]=CNC(O)C=C + hydrogen atom ([H]) | 4.851 |
| C-H | [CH]=CC(O)NC=C + hydrogen atom ([H]) | 4.848 |
| C-H | C=[C]C(O)NC=C + hydrogen atom ([H]) | 4.809 |
| C-H | C=[C]NC(O)C=C + hydrogen atom ([H]) | 4.693 |
| O-H | C=CNC([O])C=C + hydrogen atom ([H]) | 4.639 |
| C-N | vinyl radical ([CH]=C) + C=CC([NH])O | 4.382 |
| C-C | C=CN[CH]O + vinyl radical ([CH]=C) | 4.166 |
| N-H | C=C[N]C(O)C=C + hydrogen atom ([H]) | 3.819 |
| C-H | C=CN[C](O)C=C + hydrogen atom ([H]) | 3.497 |
| C-O | C=C[CH]NC=C + hydroxyl radical ([OH]) | 3.387 |
| C-N | C=C[NH] + C=C[CH]O | 2.517 |

## C=CS(=O)(=O)CCc1ccncc1

| bond | radicals formed | bond dissociation enthalpy (eV) |
| --- | --- | --- |
| C-H | C=CS(=O)(=O)CCc1[c]cncc1 + hydrogen atom ([H]) | 4.930 |
| C-H | C=[C]S(=O)(=O)CCc1ccncc1 + hydrogen atom ([H]) | 4.828 |
| C-H | [CH]=CS(=O)(=O)CCc1ccncc1 + hydrogen atom ([H]) | 4.818 |
| C-H | C=CS(=O)(=O)CCc1c[c]ncc1 + hydrogen atom ([H]) | 4.665 |
| C-C | [CH2]CS(=O)(=O)C=C + [c]1ccncc1 | 4.434 |
| C-H | C=CS(=O)(=O)[CH]Cc1ccncc1 + hydrogen atom ([H]) | 4.329 |
| C-H | C=CS(=O)(=O)C[CH]c1ccncc1 + hydrogen atom ([H]) | 3.833 |
| C-C | [CH2]S(=O)(=O)C=C + [CH2]c1ccncc1 | 3.539 |
| C-S | vinyl radical ([CH]=C) + O=[S](=O)CCc1ccncc1 | 3.468 |
| C-S | C=C[S](=O)=O + [CH2]Cc1ccncc1 | 3.150 |

## CCc1cccc(NCC(C)C)c1

| bond | radicals formed | bond dissociation enthalpy (eV) |
| --- | --- | --- |
| C-H | CCc1[c]ccc(NCC(C)C)c1 + hydrogen atom ([H]) | 4.926 |
| C-H | CCc1cc[c]c(NCC(C)C)c1 + hydrogen atom ([H]) | 4.880 |
| C-H | CCc1[c]c(NCC(C)C)ccc1 + hydrogen atom ([H]) | 4.862 |
| C-H | CCc1c[c]cc(NCC(C)C)c1 + hydrogen atom ([H]) | 4.862 |
| C-C | ethyl radical ([CH2]C) + CC(C)CNc1c[c]ccc1 | 4.412 |
| C-H | [CH2]C(C)CNc1cccc(CC)c1 + hydrogen atom ([H]) | 4.409 |
| C-H | [CH2]Cc1cccc(NCC(C)C)c1 + hydrogen atom ([H]) | 4.407 |
| C-N | CCc1c[c]ccc1 + CC(C)C[NH] | 4.336 |
| C-H | CCc1cccc(NC[C](C)C)c1 + hydrogen atom ([H]) | 4.208 |
| C-H | CCc1cccc(N[CH]C(C)C)c1 + hydrogen atom ([H]) | 3.959 |
| C-C | C[CH]CNc1cccc(CC)c1 + methyl radical ([CH3]) | 3.854 |
| C-H | C[CH]c1cccc(NCC(C)C)c1 + hydrogen atom ([H]) | 3.807 |
| N-H | CCc1cccc([N]CC(C)C)c1 + hydrogen atom ([H]) | 3.798 |
| C-C | [CH2]Nc1cccc(CC)c1 + isopropyl radical (C[CH]C) | 3.440 |
| C-C | methyl radical ([CH3]) + [CH2]c1cccc(NCC(C)C)c1 | 3.376 |
| C-N | CCc1cccc([NH])c1 + [CH2]C(C)C | 3.179 |

## C=CCC(C=C)OC(=O)Cc1cccs1

| bond | radicals formed | bond dissociation enthalpy (eV) |
| --- | --- | --- |
| C-H | C=CCC(C=C)OC(=O)Cc1cc[c]s1 + hydrogen atom ([H]) | 5.101 |
| C-H | C=CCC(C=C)OC(=O)Cc1[c]ccs1 + hydrogen atom ([H]) | 5.017 |
| C-H | C=CCC(C=C)OC(=O)Cc1c[c]cs1 + hydrogen atom ([H]) | 5.006 |
| C-H | [CH]=CC(CC=C)OC(=O)Cc1cccs1 + hydrogen atom ([H]) | 4.837 |
| C-H | [CH]=CCC(C=C)OC(=O)Cc1cccs1 + hydrogen atom ([H]) | 4.835 |
| C-H | C=[C]C(CC=C)OC(=O)Cc1cccs1 + hydrogen atom ([H]) | 4.745 |
| C-H | C=[C]CC(C=C)OC(=O)Cc1cccs1 + hydrogen atom ([H]) | 4.707 |
| C-C | [CH2]C(=O)OC(C=C)CC=C + [c]1cccs1 | 4.531 |
| C-C | vinyl radical ([CH]=C) + [CH2]C(C=C)OC(=O)Cc1cccs1 | 4.473 |
| C-O | C=CCC([O])C=C + O=[C]Cc1cccs1 | 4.423 |
| C-C | C=CC[CH]OC(=O)Cc1cccs1 + vinyl radical ([CH]=C) | 4.402 |
| C-H | C=C[CH]C(C=C)OC(=O)Cc1cccs1 + hydrogen atom ([H]) | 3.792 |
| C-H | C=CC[C](C=C)OC(=O)Cc1cccs1 + hydrogen atom ([H]) | 3.709 |
| C-H | C=CCC(C=C)OC(=O)[CH]c1cccs1 + hydrogen atom ([H]) | 3.520 |
| C-C | C=CCC(C=C)O[C]=O + [CH2]c1cccs1 | 3.405 |
| C-O | C=C[CH]CC=C + [O]C(=O)Cc1cccs1 | 3.361 |
| C-C | allyl radical ([CH2]C=C) + C=C[CH]OC(=O)Cc1cccs1 | 2.673 |